A distorted molecule: computed positions (Å) and forces (kJ/mol/Å, ±0.9); atoms in the order of the SMILES, hydrogens last

CCNC(=O)C[S@](C)=O:

Energy above the relaxed shape: 20.2 kJ/mol

atom x y z Fx Fy Fz
C1 1.004 -2.111 0.562 62.2 -43.1 117.7
C2 -0.367 -2.103 -0.005 -158.2 60.5 87.3
N3 -0.930 -0.750 -0.065 81.9 -6.5 -189.2
C4 -0.602 0.090 -1.101 -9.1 -101.7 3.0
O5 0.070 -0.242 -2.077 -32.7 15.1 67.4
C6 -1.179 1.481 -0.990 268.6 44.8 -15.1
S7 -0.625 2.329 0.543 -114.4 -30.9 97.2
C8 1.123 2.053 0.449 12.0 -99.5 -89.9
O9 -1.129 1.498 1.706 33.8 49.1 -77.9
H10 1.387 -3.132 0.658 -3.7 10.0 -14.1
H11 1.662 -1.559 -0.079 44.3 30.5 -24.3
H12 1.028 -1.685 1.587 -7.3 -8.2 -62.6
H13 -0.417 -2.491 -0.995 14.1 -36.2 -71.8
H14 -1.074 -2.672 0.622 35.9 3.7 -23.9
H15 -1.266 -0.321 0.758 -38.7 52.6 101.8
H16 -0.743 2.080 -1.815 -47.2 -30.0 33.4
H17 -2.223 1.493 -0.992 -152.2 14.3 10.3
H18 1.329 0.972 0.436 -7.9 32.5 2.7
H19 1.591 2.498 1.301 8.1 35.4 48.8
H20 1.483 2.502 -0.474 10.5 7.4 -0.8